## Bonds broken and formed (computed, gas phase, 298.15 K, bond dissociation enthalpies in kJ/mol, machine-learned potential, ±2 kJ/mol)

CN(C)c1cc(Br)cc(N(C)C)n1 + N -> CN(C)N + CN(C)c1cc(Br)ccn1
Broken: N-C in CN(C)c1cc(Br)cc(N(C)C)n1 401.8, N-H in N 448.6
Formed: N-N in CN(C)N 260.9, C-H in CN(C)c1cc(Br)ccn1 446.2
ΔH = 850.4 - 707.1 = 143.3 kJ/mol